## Binding of pairs of molecules, calculated (isolated molecules, best geometry found, against the relaxed molecules far apart, ±0.004 eV)

pair: energy gained on contact (eV)
C/C=C/[SiH3] with acetamide, CC(N)=O: 0.202

21
C/C=C/[SiH3] and CC(N)=O, energy gained on contact 0.202 eV
C -2.3752 0.0733 -0.1919
C -1.6580 1.1861 0.5055
C -0.6341 1.0199 1.3575
Si 0.1956 2.4377 2.2088
H -1.9118 -0.8864 0.0276
H -3.4212 0.0454 0.1167
H -2.3695 0.2277 -1.2723
H -2.0137 2.1926 0.2983
H -0.3047 -0.0009 1.5416
H -0.4406 3.6957 1.7663
H 0.0834 2.3255 3.6770
H 1.6355 2.4881 1.8750
C 1.9634 -2.5713 -1.6600
C 1.0516 -1.6631 -0.8721
N 1.0376 -0.3621 -1.2641
O 0.3780 -2.0680 0.0585
H 2.9131 -2.6520 -1.1328
H 1.5160 -3.5589 -1.7059
H 2.1535 -2.2034 -2.6660
H 1.6663 -0.0290 -1.9684
H 0.5350 0.3030 -0.6995